Reaction energies, calculated (isolated molecules, 298.15 K, ±2 to 4 kJ/mol)

reaction: type | reaction enthalpy (kJ/mol) | ΔG (kJ/mol)
- CC(=O)OC1CCC(c2ccncc2[N+](=O)[O-])C1=O + water (O) ⇌ CC(=O)OC1CCC(c2ccncc2)C1=O + nitric acid (O[N+](=O)[O-]): reverse of the nitration of the aromatic ring with nitric acid | 118 | 109
- CC(=O)OC1CCC(c2ccncc2)C1(O)C#N ⇌ CC(=O)OC1CCC(c2ccncc2)C1=O + hydrogen cyanide (C#N): reverse of the addition of hydrogen cyanide to the carbonyl group | 62 | 12
- CC(=O)OC1CC(Cl)C(c2ccncc2)C1=O + hydrogen chloride (Cl) ⇌ CC(=O)OC1CCC(c2ccncc2)C1=O + chlorine (ClCl): reverse of the chlorination of a saturated carbon | 127 | 125
- CC(=O)OC1CCC(c2ccncc2)C1=NO + water (O) ⇌ CC(=O)OC1CCC(c2ccncc2)C1=O + hydroxylamine (NO): reverse of the oxime formation | 44 | 40
- COC1(O)C(OC(C)=O)CCC1c1ccncc1 ⇌ CC(=O)OC1CCC(c2ccncc2)C1=O + methanol (CO): reverse of the addition of methanol to the carbonyl group | 47 | -6
- CC(=O)OC1CCC(c2ccnc([N+](=O)[O-])c2)C1=O + water (O) ⇌ CC(=O)OC1CCC(c2ccncc2)C1=O + nitric acid (O[N+](=O)[O-]): reverse of the nitration of the aromatic ring with nitric acid | 120 | 114
- acetic acid (CC(=O)O) + O=C1C(O)CCC1c1ccncc1 ⇌ CC(=O)OC1CCC(c2ccncc2)C1=O + water (O): reverse of the hydrolysis of the C(=O)-O bond | -7 | 2
- CC(=O)OC1CCC(c2ccncc2Cl)C1=O + hydrogen chloride (Cl) ⇌ CC(=O)OC1CCC(c2ccncc2)C1=O + chlorine (ClCl): reverse of the chlorination of the aromatic ring | 121 | 119
- CC(=O)OC1CCCC1(O)O ⇌ CC(=O)OC1CCCC1=O + water (O): reverse of the hydration of the carbonyl group | 34 | -16
- CC(=O)OC1CCC(Cl)C1=O + hydrogen chloride (Cl) ⇌ CC(=O)OC1CCCC1=O + chlorine (ClCl): reverse of the chlorination of a saturated carbon | 114 | 111
- acetic acid (CC(=O)O) + O=C1CCCC1O ⇌ CC(=O)OC1CCCC1=O + water (O): reverse of the hydrolysis of the C(=O)-O bond | -4 | 4
- CC(=O)OC1(Cl)CCCC1=O + hydrogen chloride (Cl) ⇌ CC(=O)OC1CCCC1=O + chlorine (ClCl): reverse of the chlorination of a saturated carbon | 121 | 118
- CN=C1CCCC1OC(C)=O + water (O) ⇌ CC(=O)OC1CCCC1=O + methylamine (CN): reverse of the imine formation with methylamine | 6 | 6
- ethane (CC) + O=COC1CCCC1=O ⇌ CC(=O)OC1CCCC1=O + methane (C): reverse of the exchange of groups with methane | -44 | -43
- COC1(O)CCCC1OC(C)=O ⇌ CC(=O)OC1CCCC1=O + methanol (CO): reverse of the addition of methanol to the carbonyl group | 52 | -4
- CC(=O)OC1CCCC1O ⇌ CC(=O)OC1CCCC1=O + hydrogen ([H][H]): reverse of the hydrogenation of the C=O bond | 74 | 37
- isobutane (CC(C)C) + CC1CCC(B(O)O)C1=O ⇌ CC(C)(C)C1CCC(B(O)O)C1=O + methane (C): reverse of the exchange of groups with methane | -15 | -4
- CC(C)(C)C1CCC(B(O)O)C1(O)O ⇌ CC(C)(C)C1CCC(B(O)O)C1=O + water (O): reverse of the hydration of the carbonyl group | -10 | -59
- CC(C)(C)C1CCC(Cl)(B(O)O)C1=O + hydrogen chloride (Cl) ⇌ CC(C)(C)C1CCC(B(O)O)C1=O + chlorine (ClCl): reverse of the chlorination of a saturated carbon | 110 | 108
- CC(C)(C)C1CCC(B(O)O)C1(O)C#N ⇌ CC(C)(C)C1CCC(B(O)O)C1=O + hydrogen cyanide (C#N): reverse of the addition of hydrogen cyanide to the carbonyl group | 13 | -35
- CC(C)(CCl)C1CCC(B(O)O)C1=O + hydrogen chloride (Cl) ⇌ CC(C)(C)C1CCC(B(O)O)C1=O + chlorine (ClCl): reverse of the chlorination of a saturated carbon | 122 | 119
- COC1(O)C(B(O)O)CCC1C(C)(C)C ⇌ CC(C)(C)C1CCC(B(O)O)C1=O + methanol (CO): reverse of the addition of methanol to the carbonyl group | 6 | -50
- ethane (CC) + CC(C)C1CCC(B(O)O)C1=O ⇌ CC(C)(C)C1CCC(B(O)O)C1=O + methane (C): reverse of the exchange of groups with methane | -21 | -15
- CC(C)(C)C1CCC(B(O)O)C1=NO + water (O) ⇌ CC(C)(C)C1CCC(B(O)O)C1=O + hydroxylamine (NO): reverse of the oxime formation | 39 | 31
- CC(C)(C)C1CC(Cl)C(C=O)C1=O + hydrogen chloride (Cl) ⇌ CC(C)(C)C1CCC(C=O)C1=O + chlorine (ClCl): reverse of the chlorination of a saturated carbon | 121 | 120
- isobutane (CC(C)C) + CC1CCC(C=O)C1=O ⇌ CC(C)(C)C1CCC(C=O)C1=O + methane (C): reverse of the exchange of groups with methane | -16 | -5
- CC(C)(C)C1CCC(C=NO)C1=O + water (O) ⇌ CC(C)(C)C1CCC(C=O)C1=O + hydroxylamine (NO): reverse of the oxime formation | 52 | 46
- CC(C)(C)C1CCC(C=O)C1O ⇌ CC(C)(C)C1CCC(C=O)C1=O + hydrogen ([H][H]): reverse of the hydrogenation of the C=O bond | 49 | 13
- CC(C)(C)C1CCC(C(O)O)C1=O ⇌ CC(C)(C)C1CCC(C=O)C1=O + water (O): reverse of the hydration of the carbonyl group | 41 | -8
- formaldehyde (C=O) + CC1CCC(C(C)(C)C)C1=O ⇌ CC(C)(C)C1CCC(C=O)C1=O + methane (C): reverse of the exchange of groups with methane | -41 | -35
- CC(C)(C)C1CCC(C=O)C1=NO + water (O) ⇌ CC(C)(C)C1CCC(C=O)C1=O + hydroxylamine (NO): reverse of the oxime formation | 42 | 35
- CC(C)(C)C1CCC(C(=O)O)C1=O + water (O) ⇌ CC(C)(C)C1CCC(C=O)C1=O + hydrogen peroxide (OO): reverse of the oxidation of the C(=O)-H group with hydrogen peroxide | 368 | 361
- CC(C)(C)C1C(=O)C(CCO)CC1Cl + hydrogen chloride (Cl) ⇌ CC(C)(C)C1CCC(CCO)C1=O + chlorine (ClCl): reverse of the chlorination of a saturated carbon | 125 | 122
- COC1(O)C(CCO)CCC1C(C)(C)C ⇌ CC(C)(C)C1CCC(CCO)C1=O + methanol (CO): reverse of the addition of methanol to the carbonyl group | 8 | -49
- CC(C)(C)C1CCC(CC=O)C1=O + hydrogen ([H][H]) ⇌ CC(C)(C)C1CCC(CCO)C1=O: reverse of the loss of hydrogen from the alcohol | -72 | -34
- CC(C)(C)C1CCC(CCO)C1=NO + water (O) ⇌ CC(C)(C)C1CCC(CCO)C1=O + hydroxylamine (NO): reverse of the oxime formation | 32 | 24
- CC(C)(C)C1CCC(Cl)(CCO)C1=O + hydrogen chloride (Cl) ⇌ CC(C)(C)C1CCC(CCO)C1=O + chlorine (ClCl): reverse of the chlorination of a saturated carbon | 129 | 125
- C=CC1CCC(C(C)(C)C)C1=O + water (O) ⇌ CC(C)(C)C1CCC(CCO)C1=O: reverse of the loss of water | -44 | 5
- CC(C)(C)C1CCC(CCO)C1(O)O ⇌ CC(C)(C)C1CCC(CCO)C1=O + water (O): reverse of the hydration of the carbonyl group | 13 | -41
- isobutane (CC(C)C) + CC1CCC(CCO)C1=O ⇌ CC(C)(C)C1CCC(CCO)C1=O + methane (C): reverse of the exchange of groups with methane | -15 | -4
- CC(C)C1CCC(C#N)C1=NO + water (O) ⇌ CC(C)C1CCC(C#N)C1=O + hydroxylamine (NO): reverse of the oxime formation | 45 | 38
- CC(C)C1CCC(C#N)C1(O)C#N ⇌ CC(C)C1CCC(C#N)C1=O + hydrogen cyanide (C#N): reverse of the addition of hydrogen cyanide to the carbonyl group | 45 | -3
- CN=C1C(C#N)CCC1C(C)C + water (O) ⇌ CC(C)C1CCC(C#N)C1=O + methylamine (CN): reverse of the imine formation with methylamine | 10 | 5
- CC(CCl)C1CCC(C#N)C1=O + hydrogen chloride (Cl) ⇌ CC(C)C1CCC(C#N)C1=O + chlorine (ClCl): reverse of the chlorination of a saturated carbon | 121 | 117
- COC1(O)C(C#N)CCC1C(C)C ⇌ CC(C)C1CCC(C#N)C1=O + methanol (CO): reverse of the addition of methanol to the carbonyl group | 34 | -23
- CC(C)C1CCC(C(N)=O)C1=O ⇌ CC(C)C1CCC(C#N)C1=O + water (O): reverse of the addition of water to the C≡N bond | 94 | 45
- CC(C)C1CCC(C#N)C1(O)O ⇌ CC(C)C1CCC(C#N)C1=O + water (O): reverse of the hydration of the carbonyl group | 26 | -24
- CC(C)C1CCC(C#N)C1O ⇌ CC(C)C1CCC(C#N)C1=O + hydrogen ([H][H]): reverse of the hydrogenation of the C=O bond | 68 | 31
- CC(C)C1CCCC1(O)C#N ⇌ CC(C)C1CCCC1=O + hydrogen cyanide (C#N): reverse of the addition of hydrogen cyanide to the carbonyl group | 39 | -9
- COC1(O)CCCC1C(C)C ⇌ CC(C)C1CCCC1=O + methanol (CO): reverse of the addition of methanol to the carbonyl group | 25 | -31
- CC(C)C1CCCC1(O)O ⇌ CC(C)C1CCCC1=O + water (O): reverse of the hydration of the carbonyl group | 10 | -41
- CC(C)C1C(=O)CCC1Cl + hydrogen chloride (Cl) ⇌ CC(C)C1CCCC1=O + chlorine (ClCl): reverse of the chlorination of a saturated carbon | 128 | 124
- CC(C)C1CCCC1O ⇌ CC(C)C1CCCC1=O + hydrogen ([H][H]): reverse of the hydrogenation of the C=O bond | 49 | 13
- CC(C)C1CCCC1=NO + water (O) ⇌ CC(C)C1CCCC1=O + hydroxylamine (NO): reverse of the oxime formation | 42 | 36
- ethane (CC) + CCC1CCCC1=O ⇌ CC(C)C1CCCC1=O + methane (C): reverse of the exchange of groups with methane | -16 | -11
- CN=C1CCCC1C(C)C + water (O) ⇌ CC(C)C1CCCC1=O + methylamine (CN): reverse of the imine formation with methylamine | 3 | -1
- COC1(O)C(C)CCC1O ⇌ CC1CCC(O)C1=O + methanol (CO): reverse of the addition of methanol to the carbonyl group | 36 | -19
- CC1CCC(O)C1O ⇌ CC1CCC(O)C1=O + hydrogen ([H][H]): reverse of the hydrogenation of the C=O bond | 54 | 17
- CC1CC=CC1=O + water (O) ⇌ CC1CCC(O)C1=O: reverse of the loss of water | -22 | 25
- CN=C1C(C)CCC1O + water (O) ⇌ CC1CCC(O)C1=O + methylamine (CN): reverse of the imine formation with methylamine | 5 | -2
- CC1CCC(O)C1=NO + water (O) ⇌ CC1CCC(O)C1=O + hydroxylamine (NO): reverse of the oxime formation | 44 | 36
- CC1CC(Cl)C(O)C1=O + hydrogen chloride (Cl) ⇌ CC1CCC(O)C1=O + chlorine (ClCl): reverse of the chlorination of a saturated carbon | 123 | 120
- O=C1C(O)CCC1CCl + hydrogen chloride (Cl) ⇌ CC1CCC(O)C1=O + chlorine (ClCl): reverse of the chlorination of a saturated carbon | 118 | 115
- CC1CCC(O)C1(O)O ⇌ CC1CCC(O)C1=O + water (O): reverse of the hydration of the carbonyl group | 26 | -23
- O=C1CCCC1CCl + hydrogen chloride (Cl) ⇌ CC1CCCC1=O + chlorine (ClCl): reverse of the chlorination of a saturated carbon | 118 | 115
- CC1C(=O)CCC1Cl + hydrogen chloride (Cl) ⇌ CC1CCCC1=O + chlorine (ClCl): reverse of the chlorination of a saturated carbon | 129 | 127
- COC1(O)CCCC1C ⇌ CC1CCCC1=O + methanol (CO): reverse of the addition of methanol to the carbonyl group | 29 | -24
- CC1CCCC1=NO + water (O) ⇌ CC1CCCC1=O + hydroxylamine (NO): reverse of the oxime formation | 43 | 37
- CC1CCCC1O ⇌ CC1CCCC1=O + hydrogen ([H][H]): reverse of the hydrogenation of the C=O bond | 47 | 11
- CC1CCCC1(O)C#N ⇌ CC1CCCC1=O + hydrogen cyanide (C#N): reverse of the addition of hydrogen cyanide to the carbonyl group | 41 | -5
- CC1CCCC1(O)O ⇌ CC1CCCC1=O + water (O): reverse of the hydration of the carbonyl group | 13 | -35
- CN=C1CCCC1C + water (O) ⇌ CC1CCCC1=O + methylamine (CN): reverse of the imine formation with methylamine | 3 | -1
- CCC1CCC(c2ccc(C#N)cc2[N+](=O)[O-])C1=O + water (O) ⇌ CCC1CCC(c2ccc(C#N)cc2)C1=O + nitric acid (O[N+](=O)[O-]): reverse of the nitration of the aromatic ring with nitric acid | 111 | 102
- CCC1CC(Cl)C(c2ccc(C#N)cc2)C1=O + hydrogen chloride (Cl) ⇌ CCC1CCC(c2ccc(C#N)cc2)C1=O + chlorine (ClCl): reverse of the chlorination of a saturated carbon | 125 | 121
- ethane (CC) + CC1CCC(c2ccc(C#N)cc2)C1=O ⇌ CCC1CCC(c2ccc(C#N)cc2)C1=O + methane (C): reverse of the exchange of groups with methane | -11 | -7
- CCC1CCC(c2ccc(C#N)cc2)C1(O)O ⇌ CCC1CCC(c2ccc(C#N)cc2)C1=O + water (O): reverse of the hydration of the carbonyl group | 19 | -29
- CCC1CCC(c2ccc(C#N)c([N+](=O)[O-])c2)C1=O + water (O) ⇌ CCC1CCC(c2ccc(C#N)cc2)C1=O + nitric acid (O[N+](=O)[O-]): reverse of the nitration of the aromatic ring with nitric acid | 102 | 95
- CCC1CCC(c2ccc(C#N)cc2)C1(O)OC ⇌ CCC1CCC(c2ccc(C#N)cc2)C1=O + methanol (CO): reverse of the addition of methanol to the carbonyl group | 32 | -24
- CCC1CCC(c2ccc(C#N)c(Cl)c2)C1=O + hydrogen chloride (Cl) ⇌ CCC1CCC(c2ccc(C#N)cc2)C1=O + chlorine (ClCl): reverse of the chlorination of the aromatic ring | 115 | 112
- CCC1CCC(c2ccc(C#N)cc2)C1=NC + water (O) ⇌ CCC1CCC(c2ccc(C#N)cc2)C1=O + methylamine (CN): reverse of the imine formation with methylamine | 6 | 1
- ethane (CC) + CC1CCCC1=O ⇌ CCC1CCCC1=O + methane (C): reverse of the exchange of groups with methane | -11 | -8
- CCC1CCCC1=NO + water (O) ⇌ CCC1CCCC1=O + hydroxylamine (NO): reverse of the oxime formation | 43 | 37
- CCC1CCCC1(O)C#N ⇌ CCC1CCCC1=O + hydrogen cyanide (C#N): reverse of the addition of hydrogen cyanide to the carbonyl group | 40 | -6
- CCC1CCCC1(O)OC ⇌ CCC1CCCC1=O + methanol (CO): reverse of the addition of methanol to the carbonyl group | 26 | -29
- CCC1CCCC1O ⇌ CCC1CCCC1=O + hydrogen ([H][H]): reverse of the hydrogenation of the C=O bond | 47 | 11
- CCC1CCCC1=NC + water (O) ⇌ CCC1CCCC1=O + methylamine (CN): reverse of the imine formation with methylamine | 3 | -1
- CC(Cl)C1CCCC1=O + hydrogen chloride (Cl) ⇌ CCC1CCCC1=O + chlorine (ClCl): reverse of the chlorination of a saturated carbon | 132 | 128
- CCC1C(=O)CCC1Cl + hydrogen chloride (Cl) ⇌ CCC1CCCC1=O + chlorine (ClCl): reverse of the chlorination of a saturated carbon | 130 | 127
- CN(CCl)C1CCC(C=O)C1=O + hydrogen chloride (Cl) ⇌ CN(C)C1CCC(C=O)C1=O + chlorine (ClCl): reverse of the chlorination of a saturated carbon | 142 | 139
- CN(C)C1CCC(C=O)C1(O)O ⇌ CN(C)C1CCC(C=O)C1=O + water (O): reverse of the hydration of the carbonyl group | 32 | -17
- CN(C)C1CCC(CO)C1=O ⇌ CN(C)C1CCC(C=O)C1=O + hydrogen ([H][H]): reverse of the hydrogenation of the C=O bond | 79 | 40
- CN(C)C1CCC(C(O)C#N)C1=O ⇌ CN(C)C1CCC(C=O)C1=O + hydrogen cyanide (C#N): reverse of the addition of hydrogen cyanide to the carbonyl group | 64 | 15
- COC1(O)C(C=O)CCC1N(C)C ⇌ CN(C)C1CCC(C=O)C1=O + methanol (CO): reverse of the addition of methanol to the carbonyl group | 51 | -7
- CN(C)C1CCC(C=O)C1(O)C#N ⇌ CN(C)C1CCC(C=O)C1=O + hydrogen cyanide (C#N): reverse of the addition of hydrogen cyanide to the carbonyl group | 48 | 2
- CN=C1C(C=O)CCC1N(C)C + water (O) ⇌ CN(C)C1CCC(C=O)C1=O + methylamine (CN): reverse of the imine formation with methylamine | 8 | 3
- CN(C)C1(Cl)CCC(C=O)C1=O + hydrogen chloride (Cl) ⇌ CN(C)C1CCC(C=O)C1=O + chlorine (ClCl): reverse of the chlorination of a saturated carbon | 150 | 147